## Bond dissociation enthalpy by substituent (calculated, isolated molecules, 298.15 K, ±0.5 kcal/mol)

substituent	molecule	product	bond dissociation enthalpy (kcal/mol)
allyl	C=CCCCCO	C=CCCCC[O] + [H]	104.5
silyl	OCCC[SiH3]	[O]CCC[SiH3] + [H]	104.8
chloromethyl	OCCCCCl	[O]CCCCCl + [H]	104.8
propynyl	CC#CCCCO	CC#CCCC[O] + [H]	105.1
carboxymethyl	O=C(O)CCCCO	[O]CCCCC(=O)O + [H]	106.3

substituent	molecule	product	bond dissociation enthalpy (kcal/mol)
H	CCCN=[N+]=[N-]	[CH2]C + [CH2]N=[N+]=[N-]	81.1
isopropyl	CC(C)CCCN=[N+]=[N-]	[CH2]CC(C)C + [CH2]N=[N+]=[N-]	81.4
acetoxy	CC(=O)OCCCN=[N+]=[N-]	[CH2]COC(C)=O + [CH2]N=[N+]=[N-]	82.7
phenyl	[N-]=[N+]=NCCCc1ccccc1	[CH2]N=[N+]=[N-] + [CH2]Cc1ccccc1	82.8
methoxy	COCCCN=[N+]=[N-]	[CH2]COC + [CH2]N=[N+]=[N-]	83.5

substituent	molecule	product	bond dissociation enthalpy (kcal/mol)
dimethylamino	C=C(C)CC(N=O)N(C)C	[CH2]C(=C)C + CN(C)[CH]N=O	43.6
phenyl	C=C(C)CC(N=O)c1ccccc1	[CH2]C(=C)C + O=N[CH]c1ccccc1	43.7
dimethylphosphino	C=C(C)CC(N=O)P(C)C	[CH2]C(=C)C + CP(C)[CH]N=O	45.1
H	C=C(C)CCN=O	[CH2]C(=C)C + [CH2]N=O	46.6
acetamido	C=C(C)CC(N=O)NC(C)=O	[CH2]C(=C)C + CC(=O)N[CH]N=O	47.3